Computed enthalpies of isomers of C12H12N2O3 (isolated molecules, 298.15 K, ±1.1 kJ/mol)

isomer,enthalpy above the lowest of these (kJ/mol)
C=CC[C@H]1C(=O)N[C@H]1c1ccc([N+](=O)[O-])cc1,2.3
C=CC[C@H]1C(=O)N[C@@H]1c1ccc([N+](=O)[O-])cc1,0.0